Computed positions (Å), relaxed molecules. Atoms in the order of the SMILES, hydrogens last

**O[C@@H]1C=CCC[C@@H]1c1ccc(C(F)(F)F)cc1**

Bonds of each atom but hydrogen, with their lengths:
O1: C2 1.425, H18 0.962
C2: O1 1.425, C3 1.499, C7 1.539, H19 1.095
C3: C2 1.499, C4 1.334, H20 1.083
C4: C3 1.334, C5 1.500, H21 1.083
C5: C4 1.500, C6 1.523, H22 1.096, H23 1.091
C6: C5 1.523, C7 1.525, H24 1.092, H25 1.091
C7: C2 1.539, C6 1.525, C8 1.505, H26 1.096
C8: C7 1.505, C9 1.397, C17 1.396
C9: C8 1.397, C10 1.387, H27 1.083
C10: C9 1.387, C11 1.391, H28 1.080
C11: C10 1.391, C12 1.499, C16 1.390
C12: C11 1.499, F13 1.338, F14 1.338, F15 1.342
F13: C12 1.338
F14: C12 1.338
F15: C12 1.342
C16: C11 1.390, C17 1.390, H29 1.080
C17: C8 1.396, C16 1.390, H30 1.080

Double bond: C3=C4
Aromatic bonds: C8:C9, C8:C17, C9:C10, C10:C11, C11:C16, C16:C17

Angles: O1–C2–C3 107°, O1–C2–C7 112°, C3–C2–C7 111°, C2–C3–C4 123°, C3–C4–C5 123°, C4–C5–C6 111°, C5–C6–C7 109°, C2–C7–C6 109°, C2–C7–C8 111°, C6–C7–C8 115°, C7–C8–C9 120°, C7–C8–C17 122°, C9–C8–C17 118°, C8–C9–C10 121°, C9–C10–C11 120°, C10–C11–C12 120°, C10–C11–C16 120°, C12–C11–C16 120°, C11–C12–F13 112°, C11–C12–F14 112°, C11–C12–F15 112°, F13–C12–F14 107°, F13–C12–F15 107°, F14–C12–F15 107°, C11–C16–C17 120°, C8–C17–C16 121°

{"atoms": ["O", "C", "C", "C", "C", "C", "C", "C", "C", "C", "C", "C", "F", "F", "F", "C", "C", "H", "H", "H", "H", "H", "H", "H", "H", "H", "H", "H", "H", "H"],
 "positions": [[-1.595, 1.162, 1.445], [-1.513, 1.442, 0.05], [-2.906, 1.727, -0.425], [-3.602, 0.886, -1.192], [-3.089, -0.455, -1.625], [-1.876, -0.876, -0.806], [-0.883, 0.28, -0.739], [0.465, -0.077, -0.172], [1.605, 0.588, -0.63], [2.86, 0.31, -0.108], [2.989, -0.648, 0.892], [4.334, -0.927, 1.492], [4.436, -2.186, 1.932], [5.325, -0.73, 0.615], [4.582, -0.129, 2.542], [1.867, -1.316, 1.368], [0.615, -1.03, 0.837], [-0.699, 1.13, 1.793], [-0.897, 2.335, -0.1], [-3.343, 2.665, -0.105], [-4.595, 1.17, -1.517], [-2.83, -0.421, -2.689], [-3.886, -1.194, -1.531], [-2.199, -1.127, 0.206], [-1.405, -1.761, -1.237], [-0.724, 0.653, -1.757], [1.508, 1.326, -1.416], [3.734, 0.823, -0.48], [1.972, -2.061, 2.143], [-0.25, -1.557, 1.211]]}

**C/C(=C\c1ccco1)C(=O)O**

Bonds of each atom but hydrogen, with their lengths:
C1: C2 1.496, H12 1.085, H13 1.091, H14 1.091
C2: C1 1.496, C3 1.348, C9 1.480
C3: C2 1.348, C4 1.438, H15 1.080
C4: C3 1.438, C5 1.370, O8 1.371
C5: C4 1.370, C6 1.424, H16 1.073
C6: C5 1.424, C7 1.357, H17 1.075
C7: C6 1.357, O8 1.353, H18 1.074
O8: C4 1.371, C7 1.353
C9: C2 1.480, O10 1.208, O11 1.351
O10: C9 1.208
O11: C9 1.351, H19 0.964

Double bonds: C2=C3, C9=O10
Aromatic bonds: C4:C5, C4:O8, C5:C6, C6:C7, C7:O8

Angles: C1–C2–C3 125°, C1–C2–C9 116°, C3–C2–C9 119°, C2–C3–C4 126°, C3–C4–C5 136°, C3–C4–O8 114°, C5–C4–O8 109°, C4–C5–C6 107°, C5–C6–C7 106°, C6–C7–O8 111°, C4–O8–C7 107°, C2–C9–O10 124°, C2–C9–O11 114°, O10–C9–O11 122°

{"atoms": ["C", "C", "C", "C", "C", "C", "C", "O", "C", "O", "O", "H", "H", "H", "H", "H", "H", "H", "H"],
 "positions": [[0.221, -1.801, -0.877], [-0.923, -0.92, -0.487], [-0.797, 0.28, 0.115], [0.437, 0.922, 0.479], [1.773, 0.643, 0.362], [2.472, 1.739, 0.944], [1.521, 2.607, 1.373], [0.283, 2.134, 1.102], [-2.278, -1.429, -0.798], [-2.499, -2.488, -1.336], [-3.28, -0.601, -0.43], [-0.151, -2.721, -1.315], [0.864, -1.303, -1.604], [0.832, -2.047, -0.007], [-1.687, 0.84, 0.36], [2.206, -0.231, -0.084], [3.536, 1.864, 1.031], [1.562, 3.56, 1.866], [-4.091, -1.05, -0.693]]}

**O=C(/C=C(\O)Br)CCc1ccccc1**

Bonds of each atom but hydrogen, with their lengths:
O1: C2 1.245
C2: O1 1.245, C3 1.440, C7 1.504
C3: C2 1.440, C4 1.361, H15 1.076
C4: C3 1.361, O5 1.305, Br6 1.875
O5: C4 1.305, H16 1.015
Br6: C4 1.875
C7: C2 1.504, C8 1.541, H17 1.090, H18 1.089
C8: C7 1.541, C9 1.504, H19 1.089, H20 1.090
C9: C8 1.504, C10 1.396, C14 1.394
C10: C9 1.396, C11 1.390, H21 1.083
C11: C10 1.390, C12 1.391, H22 1.081
C12: C11 1.391, C13 1.390, H23 1.080
C13: C12 1.390, C14 1.391, H24 1.082
C14: C9 1.394, C13 1.391, H25 1.083

Double bonds: O1=C2, C3=C4
Aromatic bonds: C9:C10, C9:C14, C10:C11, C11:C12, C12:C13, C13:C14

Angles: O1–C2–C3 122°, O1–C2–C7 119°, C3–C2–C7 119°, C2–C3–C4 118°, C3–C4–O5 124°, C3–C4–Br6 121°, O5–C4–Br6 114°, C2–C7–C8 110°, C7–C8–C9 112°, C8–C9–C10 120°, C8–C9–C14 121°, C10–C9–C14 119°, C9–C10–C11 121°, C10–C11–C12 120°, C11–C12–C13 120°, C12–C13–C14 120°, C9–C14–C13 121°

{"atoms": ["O", "C", "C", "C", "O", "Br", "C", "C", "C", "C", "C", "C", "C", "C", "H", "H", "H", "H", "H", "H", "H", "H", "H", "H", "H"],
 "positions": [[-2.58, -0.847, 0.889], [-1.923, 0.156, 0.555], [-1.812, 0.565, -0.821], [-2.424, -0.202, -1.764], [-3.133, -1.266, -1.504], [-2.284, 0.201, -3.59], [-1.173, 0.921, 1.611], [0.089, 0.141, 2.026], [1.031, -0.055, 0.87], [1.883, 0.975, 0.469], [2.703, 0.826, -0.644], [2.679, -0.358, -1.374], [1.837, -1.391, -0.979], [1.02, -1.24, 0.136], [-1.223, 1.419, -1.105], [-3.088, -1.347, -0.493], [-0.894, 1.907, 1.24], [-1.83, 1.036, 2.472], [-0.218, -0.824, 2.427], [0.585, 0.69, 2.827], [1.908, 1.897, 1.037], [3.36, 1.632, -0.94], [3.314, -0.475, -2.24], [1.816, -2.316, -1.54], [0.36, -2.045, 0.436]]}

**C=C(CO/C=C/C#CC)[C@@H]1CO1**

Bonds of each atom but hydrogen, with their lengths:
C1: C2 1.331, H13 1.080, H14 1.082
C2: C1 1.331, C3 1.502, C10 1.485
C3: C2 1.502, O4 1.425, H15 1.092, H16 1.088
O4: C3 1.425, C5 1.352
C5: O4 1.352, C6 1.342, H17 1.080
C6: C5 1.342, C7 1.425, H18 1.080
C7: C6 1.425, C8 1.208
C8: C7 1.208, C9 1.460
C9: C8 1.460, H19 1.089, H20 1.088, H21 1.088
C10: C2 1.485, C11 1.466, O12 1.422, H22 1.086
C11: C10 1.466, O12 1.430, H23 1.082, H24 1.082
O12: C10 1.422, C11 1.430

Double bonds: C1=C2, C5=C6
Triple bond: C7#C8

Angles: C1–C2–C3 122°, C1–C2–C10 122°, C3–C2–C10 115°, C2–C3–O4 113°, C3–O4–C5 117°, O4–C5–C6 128°, C5–C6–C7 121°, C6–C7–C8 178°, C7–C8–C9 180°, C2–C10–C11 121°, C2–C10–O12 117°, C11–C10–O12 59°, C10–C11–O12 59°, C10–O12–C11 62°

{"atoms": ["C", "C", "C", "O", "C", "C", "C", "C", "C", "C", "C", "O", "H", "H", "H", "H", "H", "H", "H", "H", "H", "H", "H", "H"],
 "positions": [[2.127, -0.998, 1.628], [1.51, -1.563, 0.593], [1.871, -1.249, -0.831], [0.733, -1.165, -1.684], [-0.065, -0.082, -1.552], [0.084, 0.951, -0.709], [-0.843, 2.033, -0.708], [-1.609, 2.967, -0.68], [-2.534, 4.096, -0.658], [0.447, -2.585, 0.768], [-0.873, -2.213, 1.287], [0.077, -2.903, 2.104], [1.892, -1.3, 2.638], [2.878, -0.234, 1.479], [2.457, -0.329, -0.888], [2.458, -2.061, -1.256], [-0.891, -0.128, -2.247], [0.897, 0.986, 0.001], [-2.321, 4.789, -1.471], [-3.563, 3.757, -0.761], [-2.45, 4.64, 0.281], [0.498, -3.439, 0.099], [-1.741, -2.794, 1.006], [-1.042, -1.179, 1.559]]}

**CC#CN(C(=O)O)c1ccc(C)cc1**

Bonds of each atom but hydrogen, with their lengths:
C1: C2 1.459, H15 1.088, H16 1.089, H17 1.089
C2: C1 1.459, C3 1.203
C3: C2 1.203, N4 1.360
N4: C3 1.360, C5 1.381, C8 1.435
C5: N4 1.381, O6 1.204, O7 1.344
O6: C5 1.204
O7: C5 1.344, H18 0.964
C8: N4 1.435, C9 1.391, C14 1.389
C9: C8 1.391, C10 1.388, H19 1.077
C10: C9 1.388, C11 1.396, H20 1.082
C11: C10 1.396, C12 1.502, C13 1.391
C12: C11 1.502, H21 1.089, H22 1.088, H23 1.090
C13: C11 1.391, C14 1.390, H24 1.082
C14: C8 1.389, C13 1.390, H25 1.080

Double bond: C5=O6
Triple bond: C2#C3
Aromatic bonds: C8:C9, C8:C14, C9:C10, C10:C11, C11:C13, C13:C14

Angles: C1–C2–C3 179°, C2–C3–N4 178°, C3–N4–C5 120°, C3–N4–C8 118°, C5–N4–C8 121°, N4–C5–O6 125°, N4–C5–O7 111°, O6–C5–O7 124°, N4–C8–C9 121°, N4–C8–C14 119°, C9–C8–C14 120°, C8–C9–C10 119°, C9–C10–C11 122°, C10–C11–C12 121°, C10–C11–C13 118°, C12–C11–C13 121°, C11–C13–C14 121°, C8–C14–C13 120°

{"atoms": ["C", "C", "C", "N", "C", "O", "O", "C", "C", "C", "C", "C", "C", "C", "H", "H", "H", "H", "H", "H", "H", "H", "H", "H", "H"],
 "positions": [[-2.538, 3.163, -1.962], [-2.14, 2.119, -1.024], [-1.825, 1.263, -0.24], [-1.426, 0.293, 0.625], [-2.303, -0.203, 1.57], [-2.071, -1.113, 2.323], [-3.466, 0.471, 1.548], [-0.126, -0.288, 0.446], [0.636, -0.699, 1.535], [1.897, -1.237, 1.318], [2.427, -1.365, 0.033], [3.802, -1.931, -0.176], [1.65, -0.937, -1.038], [0.382, -0.403, -0.842], [-2.517, 4.144, -1.491], [-1.863, 3.183, -2.816], [-3.545, 2.982, -2.335], [-4.003, 0.058, 2.234], [0.243, -0.615, 2.534], [2.481, -1.56, 2.17], [3.955, -2.822, 0.432], [3.961, -2.2, -1.218], [4.569, -1.208, 0.103], [2.034, -1.025, -2.046], [-0.211, -0.071, -1.682]]}

**Br[C@@H](Cc1ccccc1)CC1CC1**

Bonds of each atom but hydrogen, with their lengths:
Br1: C2 1.964
C2: Br1 1.964, C3 1.525, C10 1.516, H14 1.089
C3: C2 1.525, C4 1.506, H15 1.091, H16 1.092
C4: C3 1.506, C5 1.396, C9 1.394
C5: C4 1.396, C6 1.390, H17 1.083
C6: C5 1.390, C7 1.391, H18 1.081
C7: C6 1.391, C8 1.390, H19 1.080
C8: C7 1.390, C9 1.391, H20 1.080
C9: C4 1.394, C8 1.391, H21 1.083
C10: C2 1.516, C11 1.503, H22 1.093, H23 1.095
C11: C10 1.503, C12 1.499, C13 1.502, H24 1.081
C12: C11 1.499, C13 1.506, H25 1.079, H26 1.081
C13: C11 1.502, C12 1.506, H27 1.082, H28 1.078

Aromatic bonds: C4:C5, C4:C9, C5:C6, C6:C7, C7:C8, C8:C9

Angles: Br1–C2–C3 108°, Br1–C2–C10 110°, C3–C2–C10 114°, C2–C3–C4 111°, C3–C4–C5 120°, C3–C4–C9 121°, C5–C4–C9 119°, C4–C5–C6 121°, C5–C6–C7 120°, C6–C7–C8 120°, C7–C8–C9 120°, C4–C9–C8 121°, C2–C10–C11 114°, C10–C11–C12 119°, C10–C11–C13 118°, C12–C11–C13 60°, C11–C12–C13 60°, C11–C13–C12 60°

{"atoms": ["Br", "C", "C", "C", "C", "C", "C", "C", "C", "C", "C", "C", "C", "H", "H", "H", "H", "H", "H", "H", "H", "H", "H", "H", "H", "H", "H", "H"],
 "positions": [[-1.968, -0.584, 3.051], [-0.846, -0.155, 1.497], [0.614, -0.165, 1.938], [1.511, 0.352, 0.844], [1.527, 1.713, 0.536], [2.319, 2.199, -0.498], [3.111, 1.327, -1.238], [3.107, -0.03, -0.937], [2.31, -0.512, 0.096], [-1.151, -1.12, 0.368], [-2.529, -0.958, -0.211], [-2.751, -1.277, -1.659], [-2.762, 0.155, -1.193], [-1.153, 0.854, 1.225], [0.718, 0.454, 2.83], [0.896, -1.183, 2.213], [0.919, 2.397, 1.115], [2.323, 3.257, -0.72], [3.729, 1.704, -2.04], [3.722, -0.713, -1.505], [2.309, -1.57, 0.328], [-0.991, -2.143, 0.718], [-0.418, -0.931, -0.423], [-3.345, -1.183, 0.462], [-3.69, -1.724, -1.947], [-1.895, -1.609, -2.23], [-1.911, 0.77, -1.454], [-3.708, 0.672, -1.169]]}